Electron affinities of radicals, calculated (isolated molecules, 298.15 K, ±0.5 kcal/mol)

{"radical": "[C]#CCC#CCOC", "anion": "[C-]#CCC#CCOC", "electron_affinity_kcal_per_mol": 72.6}